Vibrations of COc1cccc(C(=O)OCC(C)(C)C)c1, C13H18O3, calculated (isolated molecules, harmonic)

Vibrational wavenumbers, cm⁻¹: 17, 39, 61, 65, 97, 132, 148, 192, 218, 221, 231, 256, 266, 268, 284, 325, 336, 365, 411, 420, 443, 458, 467, 536, 555, 588, 673, 694, 756, 769, 821, 822, 903, 924, 928, 939, 954, 958, 959, 964, 995, 1013, 1030, 1069, 1081, 1083, 1102, 1144, 1177, 1183, 1215, 1241, 1260, 1277, 1307, 1314, 1324, 1325, 1363, 1401, 1403, 1409, 1437, 1467, 1486, 1492, 1494, 1495, 1502, 1507, 1513, 1517, 1517, 1528, 1529, 1641, 1652, 1770, 3026, 3026, 3028, 3032, 3048, 3096, 3097, 3100, 3104, 3106, 3110, 3118, 3121, 3161, 3192, 3209, 3225, 3231
Zero-point energy: 181.2 kcal/mol
Entropy at 298.15 K (vibrations below 60 cm^-1 counted as 60): 540.9 J/(mol K)
Rotational constants (GHz): 1.332, 0.222, 0.199